Geometry, computed (isolated molecules, Å, at the energy minimum)

**CC[C@H](F)CCOC, C6H13FO**

Rotational constants (GHz): 4.407, 0.862, 0.856

21
CC[C@H](F)CCOC
C -0.9051 2.3435 -2.1031
C -0.6935 2.0206 -0.6318
C -0.4181 0.5549 -0.3899
F -1.5129 -0.1839 -0.8655
C -0.2292 0.2098 1.0700
C 0.1063 -1.2483 1.2868
O 1.3687 -1.5018 0.7063
C 1.7271 -2.8586 0.8192
H -1.7483 1.7840 -2.5021
H -0.0222 2.0846 -2.6877
H -1.1019 3.4046 -2.2448
H -1.5712 2.3081 -0.0486
H 0.1528 2.5878 -0.2387
H 0.4437 0.2224 -0.9708
H 0.5756 0.8246 1.4763
H -1.1461 0.4566 1.6087
H -0.6550 -1.8858 0.8243
H 0.1355 -1.4789 2.3581
H 2.7073 -2.9755 0.3665
H 1.0101 -3.5006 0.2987
H 1.7762 -3.1680 1.8679

**CC[C@H](F)COC, C5H11FO**

Rotational constants (GHz): 4.933, 1.344, 1.119

18
CC[C@H](F)COC
C -2.5681 -0.4535 1.0231
C -1.2856 -0.5585 0.2118
C -0.5034 0.7307 0.1982
F -1.2773 1.7306 -0.3965
C 0.7821 0.6580 -0.5954
O 1.6480 -0.2362 0.0600
C 2.8846 -0.3401 -0.6079
H -2.3518 -0.1997 2.0610
H -3.2210 0.3164 0.6173
H -3.1105 -1.3971 1.0157
H -1.5090 -0.8320 -0.8221
H -0.6325 -1.3318 0.6173
H -0.2860 1.0606 1.2163
H 0.5672 0.3177 -1.6160
H 1.2253 1.6581 -0.6549
H 3.4984 -1.0385 -0.0472
H 3.3892 0.6294 -0.6536
H 2.7504 -0.7140 -1.6270

**CC[C@H](F)C[Si](C)(C)C, C7H17FSi**

Rotational constants (GHz): 2.411, 0.666, 0.640

26
CC[C@H](F)C[Si](C)(C)C
C -1.4972 2.4217 -2.5452
C -0.2868 1.5778 -2.1759
C -0.5105 0.7272 -0.9460
F -0.7987 1.5899 0.1282
C 0.6683 -0.1408 -0.5629
Si 0.5257 -0.9827 1.1199
C 0.9103 0.2155 2.4959
C 1.7616 -2.3858 1.1557
C -1.2056 -1.6578 1.3149
H -2.3584 1.7912 -2.7687
H -1.7686 3.0846 -1.7267
H -1.2931 3.0316 -3.4235
H -0.0265 0.9067 -2.9969
H 0.5832 2.2122 -1.9948
H -1.4070 0.1144 -1.0753
H 0.7769 -0.9183 -1.3255
H 1.5850 0.4569 -0.5949
H 0.9235 -0.2925 3.4616
H 0.1687 1.0123 2.5347
H 1.8886 0.6760 2.3498
H 2.7775 -2.0211 0.9960
H 1.7427 -2.8982 2.1187
H 1.5470 -3.1242 0.3817
H -1.3104 -2.1900 2.2614
H -1.9398 -0.8513 1.3040
H -1.4565 -2.3554 0.5140

**CC[C@H](F)Cc1ccc(Cl)cc1, C10H12ClF**

Rotational constants (GHz): 1.952, 0.326, 0.312

24
CC[C@H](F)Cc1ccc(Cl)cc1
C -3.0084 -1.1488 -0.9508
C -1.4927 -1.0213 -0.9695
C -1.0344 0.3495 -1.4085
F -1.5001 0.5782 -2.7065
C 0.4758 0.5267 -1.4319
C 1.0736 0.4885 -0.0531
C 0.9414 1.5820 0.8036
C 1.4540 1.5522 2.0941
C 2.1121 0.4110 2.5329
Cl 2.7569 0.3641 4.1388
C 2.2639 -0.6895 1.7019
C 1.7411 -0.6416 0.4146
H -3.3120 -2.1456 -0.6363
H -3.4238 -0.9615 -1.9386
H -3.4480 -0.4308 -0.2582
H -1.0541 -1.7589 -1.6459
H -1.0836 -1.2113 0.0245
H -1.4906 1.1191 -0.7795
H 0.6911 1.4836 -1.9085
H 0.9073 -0.2570 -2.0560
H 0.4361 2.4745 0.4570
H 1.3519 2.4013 2.7532
H 2.7841 -1.5660 2.0584
H 1.8585 -1.4982 -0.2359